**Geometry and vibrations (calculated, isolated molecules, Å, at the energy minimum)**

O=C(O)C[C@@H]1CC[C@H](Cl)C1, C7H11ClO2:

21
C7H11ClO2
O -1.476 1.635 1.978
C -0.640 0.843 2.327
O -0.099 0.861 3.563
C -0.072 -0.268 1.490
C -0.571 -0.241 0.056
C -0.076 -1.468 -0.743
C 0.296 -0.920 -2.121
C 0.861 0.455 -1.807
Cl 2.531 0.284 -1.139
C -0.078 0.995 -0.737
H -0.518 1.594 4.031
H 1.017 -0.199 1.524
H -0.335 -1.208 1.981
H -1.660 -0.228 0.078
H 0.813 -1.886 -0.270
H -0.825 -2.256 -0.795
H 0.988 -1.549 -2.676
H -0.602 -0.776 -2.727
H 0.966 1.105 -2.670
H -0.919 1.480 -1.234
H 0.399 1.745 -0.109

Vibrational wavenumbers, cm⁻¹: 33, 48, 96, 134, 201, 295, 325, 341, 359, 462, 529, 596, 627, 652, 662, 748, 832, 852, 883, 910, 934, 942, 998, 1025, 1055, 1098, 1118, 1152, 1184, 1200, 1221, 1260, 1280, 1288, 1300, 1321, 1343, 1347, 1360, 1387, 1430, 1464, 1480, 1491, 1506, 1813, 3039, 3045, 3057, 3060, 3074, 3093, 3111, 3122, 3125, 3132, 3769
Zero-point energy: 110.4 kcal/mol
Entropy at 298.15 K (vibrations below 60 cm^-1 counted as 60): 414.4 J/(mol K)
Rotational constants (GHz): 1.985, 0.648, 0.589

O=C(O)C[C@@H]1CC[C@@H](c2ccncc2)C1, C12H15NO2:

30
C12H15NO2
O 3.104 -0.854 -1.314
C 2.627 -0.602 -2.390
O 3.386 -0.349 -3.476
C 1.159 -0.550 -2.714
C 0.284 -0.563 -1.478
C -1.211 -0.651 -1.771
C -1.834 -0.338 -0.414
C -0.936 0.777 0.189
C -0.764 0.603 1.673
C 0.121 -0.333 2.207
C 0.203 -0.483 3.585
N -0.523 0.220 4.459
C -1.369 1.114 3.943
C -1.522 1.338 2.579
C 0.381 0.707 -0.626
H 4.304 -0.428 -3.188
H 0.948 -1.410 -3.354
H 0.972 0.337 -3.322
H 0.566 -1.422 -0.863
H -1.485 0.112 -2.506
H -1.515 -1.621 -2.167
H -1.778 -1.225 0.220
H -2.879 -0.039 -0.468
H -1.411 1.744 0.023
H 0.749 -0.938 1.566
H 0.891 -1.203 4.011
H -1.953 1.681 4.656
H -2.224 2.083 2.230
H 1.268 0.721 0.003
H 0.439 1.573 -1.291

Vibrational wavenumbers, cm⁻¹: 13, 36, 40, 70, 98, 136, 217, 223, 275, 284, 333, 385, 390, 434, 526, 549, 566, 606, 621, 659, 667, 683, 758, 776, 830, 858, 875, 886, 892, 912, 936, 953, 980, 995, 1004, 1010, 1026, 1085, 1091, 1106, 1110, 1132, 1148, 1161, 1200, 1226, 1234, 1244, 1265, 1277, 1289, 1307, 1312, 1327, 1336, 1353, 1355, 1390, 1392, 1436, 1447, 1464, 1493, 1500, 1514, 1532, 1608, 1647, 1814, 3021, 3028, 3040, 3044, 3047, 3060, 3086, 3094, 3110, 3119, 3167, 3168, 3185, 3187, 3769
Zero-point energy: 159.3 kcal/mol
Entropy at 298.15 K (vibrations below 60 cm^-1 counted as 60): 485.1 J/(mol K)
Rotational constants (GHz): 1.248, 0.295, 0.257

O=C(O)C[C@@H]1CC[C@H](c2ccncc2)C1, C12H15NO2:

30
C12H15NO2
O -1.562 1.896 -3.150
C -2.407 1.822 -2.298
O -3.380 2.748 -2.162
C -2.545 0.722 -1.282
C -1.334 -0.187 -1.223
C -1.505 -1.380 -0.285
C -0.081 -1.922 -0.132
C 0.861 -0.693 -0.295
C 1.697 -0.392 0.918
C 1.130 -0.295 2.189
C 1.937 0.011 3.275
N 3.254 0.227 3.190
C 3.792 0.133 1.973
C 3.066 -0.171 0.826
C -0.079 0.478 -0.663
H -3.233 3.398 -2.860
H -3.446 0.162 -1.546
H -2.744 1.177 -0.309
H -1.119 -0.554 -2.230
H -2.206 -2.125 -0.658
H -1.882 -1.023 0.678
H 0.076 -2.433 0.817
H 0.127 -2.641 -0.923
H 1.540 -0.873 -1.128
H 0.070 -0.456 2.339
H 1.508 0.088 4.266
H 4.858 0.307 1.911
H 3.569 -0.233 -0.130
H -0.347 1.028 0.245
H 0.382 1.180 -1.355

Vibrational wavenumbers, cm⁻¹: 26, 30, 44, 47, 109, 127, 199, 214, 277, 298, 343, 370, 385, 436, 525, 552, 572, 603, 629, 649, 664, 679, 761, 768, 828, 850, 883, 886, 891, 921, 937, 958, 978, 986, 1003, 1009, 1048, 1064, 1090, 1102, 1108, 1131, 1148, 1176, 1206, 1228, 1237, 1244, 1263, 1269, 1288, 1296, 1323, 1328, 1340, 1349, 1356, 1390, 1395, 1436, 1448, 1464, 1492, 1500, 1514, 1531, 1609, 1647, 1816, 3020, 3022, 3040, 3045, 3054, 3066, 3085, 3093, 3112, 3119, 3166, 3168, 3183, 3188, 3770
Zero-point energy: 159.3 kcal/mol
Entropy at 298.15 K (vibrations below 60 cm^-1 counted as 60): 487.1 J/(mol K)
Rotational constants (GHz): 1.299, 0.265, 0.253

O=C[C@@H]1CC[C@@H](C(=O)O)C1, C7H10O3:

20
C7H10O3
O 0.115 -2.694 1.621
C -0.529 -1.704 1.867
C -0.227 -0.315 1.364
C -1.321 0.067 0.342
C -0.719 -0.378 -0.988
C 0.754 0.059 -0.866
C 0.847 1.526 -1.189
O 0.837 2.430 -0.392
O 0.899 1.742 -2.521
C 1.107 -0.226 0.602
H -1.448 -1.779 2.478
H -0.266 0.353 2.225
H -2.283 -0.401 0.553
H -1.465 1.147 0.351
H -0.751 -1.466 -1.069
H -1.219 0.042 -1.859
H 1.384 -0.481 -1.569
H 0.916 2.700 -2.639
H 1.628 -1.178 0.678
H 1.742 0.556 1.009

Vibrational wavenumbers, cm⁻¹: 19, 47, 72, 158, 190, 282, 322, 365, 421, 556, 596, 623, 659, 734, 764, 797, 838, 882, 928, 929, 966, 989, 1006, 1040, 1098, 1120, 1163, 1187, 1192, 1229, 1245, 1290, 1314, 1322, 1351, 1358, 1375, 1418, 1431, 1486, 1499, 1509, 1776, 1806, 2914, 3056, 3058, 3069, 3085, 3105, 3106, 3121, 3142, 3771
Zero-point energy: 104.0 kcal/mol
Entropy at 298.15 K (vibrations below 60 cm^-1 counted as 60): 405.3 J/(mol K)
Rotational constants (GHz): 3.163, 0.792, 0.782